## Interaction energies, computed (isolated molecules, molecules kept rigid in the shapes that they have in contact, zero with the same shapes far apart, machine-learned potential, ±0.1 kcal/mol)

### fluoromethane, CF and fluoroform, FC(F)F, F···C

{"distance_angstrom": 2.57, "interaction_energy_kcal_per_mol": -0.9}
{"distance_angstrom": 2.77, "interaction_energy_kcal_per_mol": -2.9}
{"distance_angstrom": 2.97, "interaction_energy_kcal_per_mol": -3.3}
{"distance_angstrom": 3.17, "interaction_energy_kcal_per_mol": -3.1}
{"distance_angstrom": 3.37, "interaction_energy_kcal_per_mol": -2.7}
{"distance_angstrom": 3.67, "interaction_energy_kcal_per_mol": -2.0}
{"distance_angstrom": 3.97, "interaction_energy_kcal_per_mol": -1.5}
{"distance_angstrom": 4.47, "interaction_energy_kcal_per_mol": -1.0}
{"distance_angstrom": 4.97, "interaction_energy_kcal_per_mol": -0.7}
{"distance_angstrom": 5.97, "interaction_energy_kcal_per_mol": -0.3}
{"distance_angstrom": 6.97, "interaction_energy_kcal_per_mol": -0.2}
{"distance_angstrom": 8.97, "interaction_energy_kcal_per_mol": -0.1}

### cyanide, [C-]#N and hydrogen fluoride, F, N···H

{"distance_angstrom": 1.14, "interaction_energy_kcal_per_mol": -11.2}
{"distance_angstrom": 1.34, "interaction_energy_kcal_per_mol": -25.9}
{"distance_angstrom": 1.54, "interaction_energy_kcal_per_mol": -28.9}
{"distance_angstrom": 1.74, "interaction_energy_kcal_per_mol": -27.4}
{"distance_angstrom": 1.94, "interaction_energy_kcal_per_mol": -24.4}
{"distance_angstrom": 2.24, "interaction_energy_kcal_per_mol": -19.7}
{"distance_angstrom": 2.54, "interaction_energy_kcal_per_mol": -15.7}
{"distance_angstrom": 3.04, "interaction_energy_kcal_per_mol": -10.9}
{"distance_angstrom": 3.54, "interaction_energy_kcal_per_mol": -8.0}
{"distance_angstrom": 4.54, "interaction_energy_kcal_per_mol": -4.8}
{"distance_angstrom": 5.54, "interaction_energy_kcal_per_mol": -3.2}
{"distance_angstrom": 7.54, "interaction_energy_kcal_per_mol": -1.8}

### CC[N+](C)(C)[O-] and dimethylamine, CNC, O···H

{"distance_angstrom": 1.54, "interaction_energy_kcal_per_mol": -4.4}
{"distance_angstrom": 1.74, "interaction_energy_kcal_per_mol": -8.5}
{"distance_angstrom": 1.94, "interaction_energy_kcal_per_mol": -9.5}
{"distance_angstrom": 2.14, "interaction_energy_kcal_per_mol": -9.0}
{"distance_angstrom": 2.34, "interaction_energy_kcal_per_mol": -7.9}
{"distance_angstrom": 2.64, "interaction_energy_kcal_per_mol": -6.2}
{"distance_angstrom": 2.94, "interaction_energy_kcal_per_mol": -4.6}
{"distance_angstrom": 3.44, "interaction_energy_kcal_per_mol": -2.8}
{"distance_angstrom": 3.94, "interaction_energy_kcal_per_mol": -1.8}
{"distance_angstrom": 4.94, "interaction_energy_kcal_per_mol": -0.8}
{"distance_angstrom": 5.94, "interaction_energy_kcal_per_mol": -0.4}
{"distance_angstrom": 7.94, "interaction_energy_kcal_per_mol": -0.2}

### COCCP and aniline, Nc1ccccc1, P···N

{"distance_angstrom": 3.32, "interaction_energy_kcal_per_mol": -2.9}
{"distance_angstrom": 3.52, "interaction_energy_kcal_per_mol": -4.9}
{"distance_angstrom": 3.72, "interaction_energy_kcal_per_mol": -5.3}
{"distance_angstrom": 3.92, "interaction_energy_kcal_per_mol": -5.1}
{"distance_angstrom": 4.12, "interaction_energy_kcal_per_mol": -4.5}
{"distance_angstrom": 4.42, "interaction_energy_kcal_per_mol": -3.6}
{"distance_angstrom": 4.72, "interaction_energy_kcal_per_mol": -2.8}
{"distance_angstrom": 5.22, "interaction_energy_kcal_per_mol": -1.8}
{"distance_angstrom": 5.72, "interaction_energy_kcal_per_mol": -1.1}
{"distance_angstrom": 6.72, "interaction_energy_kcal_per_mol": -0.5}
{"distance_angstrom": 7.72, "interaction_energy_kcal_per_mol": -0.3}
{"distance_angstrom": 9.72, "interaction_energy_kcal_per_mol": -0.1}

### chloride, [Cl-] and 2-hydroxypyridine, Oc1ccccn1, Cl···H

{"distance_angstrom": 1.52, "interaction_energy_kcal_per_mol": -9.4}
{"distance_angstrom": 1.72, "interaction_energy_kcal_per_mol": -18.5}
{"distance_angstrom": 1.92, "interaction_energy_kcal_per_mol": -20.5}
{"distance_angstrom": 2.12, "interaction_energy_kcal_per_mol": -19.4}
{"distance_angstrom": 2.32, "interaction_energy_kcal_per_mol": -17.2}
{"distance_angstrom": 2.62, "interaction_energy_kcal_per_mol": -13.6}
{"distance_angstrom": 2.92, "interaction_energy_kcal_per_mol": -10.5}
{"distance_angstrom": 3.42, "interaction_energy_kcal_per_mol": -6.8}
{"distance_angstrom": 3.92, "interaction_energy_kcal_per_mol": -4.5}
{"distance_angstrom": 4.92, "interaction_energy_kcal_per_mol": -2.1}
{"distance_angstrom": 5.92, "interaction_energy_kcal_per_mol": -0.9}
{"distance_angstrom": 7.92, "interaction_energy_kcal_per_mol": -0.3}

### CCCC(C)C and ethane, CC, C···C

{"distance_angstrom": 3.48, "interaction_energy_kcal_per_mol": -0.6}
{"distance_angstrom": 3.68, "interaction_energy_kcal_per_mol": -1.5}
{"distance_angstrom": 3.88, "interaction_energy_kcal_per_mol": -1.7}
{"distance_angstrom": 4.08, "interaction_energy_kcal_per_mol": -1.6}
{"distance_angstrom": 4.28, "interaction_energy_kcal_per_mol": -1.4}
{"distance_angstrom": 4.58, "interaction_energy_kcal_per_mol": -1.1}
{"distance_angstrom": 4.88, "interaction_energy_kcal_per_mol": -0.8}
{"distance_angstrom": 5.38, "interaction_energy_kcal_per_mol": -0.5}
{"distance_angstrom": 5.88, "interaction_energy_kcal_per_mol": -0.3}
{"distance_angstrom": 6.88, "interaction_energy_kcal_per_mol": -0.1}
{"distance_angstrom": 7.88, "interaction_energy_kcal_per_mol": -0.1}
{"distance_angstrom": 9.88, "interaction_energy_kcal_per_mol": 0.0}